Computed reaction enthalpies from bond strengths (isolated molecules, 298.15 K, bond dissociation enthalpies in kJ/mol, ±2 kJ/mol)

NC=CC=C[SiH3] + CCl → CC=C[SiH3] + NC=CCl: ΔH 11.4 kJ/mol
  broken: C-C in NC=CC=C[SiH3] 487.7, C-Cl in CCl 349.7
  formed: C-C in CC=C[SiH3] 414.8, C-Cl in NC=CCl 411.2

O=C(O)c1ccc(OC(F)(F)F)c2[nH]nnc12 + ClCl → Cl + O=C(O)c1c(Cl)cc(OC(F)(F)F)c2[nH]nnc12: ΔH -91.2 kJ/mol
  broken: H-C in O=C(O)c1ccc(OC(F)(F)F)c2[nH]nnc12 487.6, Cl-Cl in ClCl 242.0
  formed: H-Cl in Cl 431.1, C-Cl in O=C(O)c1c(Cl)cc(OC(F)(F)F)c2[nH]nnc12 389.7

C=CC(C)(O)OC + C → C=CC + COC(C)O: ΔH 20.1 kJ/mol
  broken: C-C in C=CC(C)(O)OC 408.3, C-H in C 438.0
  formed: C-C in C=CC 423.0, C-H in COC(C)O 403.2

NCCCCCC(=O)O + CCl → CCCCCCN + O=C(O)Cl: ΔH 14.9 kJ/mol
  broken: C-C in NCCCCCC(=O)O 390.6, C-Cl in CCl 349.7
  formed: C-C in CCCCCCN 373.4, C-Cl in O=C(O)Cl 352.0

CSCC(=O)SCCCO + S → OCCCS + CSCC(=O)S: ΔH 29.7 kJ/mol
  broken: C-S in CSCC(=O)SCCCO 313.7, S-H in S 380.5
  formed: C-S in OCCCS 313.7, S-H in CSCC(=O)S 350.8